Conformers of C[C@@H]1C=C1O (calculated, isolated molecules, atoms numbered as in the SMILES, hydrogens last, from a machine-learned potential, ±0.004 eV):

conformer: shape, relative energy (eV)
1: C3-C4-O5-H11 0°, 0.000
2: C3-C4-O5-H11 179°, 0.005